# Conformers, computed (gas phase, atoms numbered as in the SMILES, hydrogens last, from a machine-learned potential, ±0.4 kJ/mol)

## C[C@H](CC=O)CCO

conformer	shape	energy above the lowest (kJ/mol)
1	C1-C2-C3-C4 151°; C2-C3-C4-O5 -4°; C1-C2-C6-C7 -176°; C2-C6-C7-O8 62°; C6-C7-O8-H20 -78°; hydrogen bond O8-H···O5 1.99 Å	0.00
2	C1-C2-C3-C4 156°; C2-C3-C4-O5 128°; C1-C2-C6-C7 175°; C2-C6-C7-O8 53°; C6-C7-O8-H20 -170°	8.02
3	C1-C2-C3-C4 180°; C2-C3-C4-O5 90°; C1-C2-C6-C7 59°; C2-C6-C7-O8 60°; C6-C7-O8-H20 39°; hydrogen bond O8-H···O5 2.08 Å	8.23
4	C1-C2-C3-C4 65°; C2-C3-C4-O5 -124°; C1-C2-C6-C7 -60°; C2-C6-C7-O8 -57°; C6-C7-O8-H20 -178°	10.92
5	C1-C2-C3-C4 68°; C2-C3-C4-O5 7°; C1-C2-C6-C7 -177°; C2-C6-C7-O8 54°; C6-C7-O8-H20 176°	12.12

## C[C@H](CC=O)C[S@@](C)=O

conformer	shape	energy above the lowest (kJ/mol)
1	C1-C2-C3-C4 72°; C2-C3-C4-O5 6°; C1-C2-C6-S7 -161°; C2-C6-S7-C8 -178°	0.00
2	C1-C2-C3-C4 -69°; C2-C3-C4-O5 8°; C1-C2-C6-S7 -172°; C2-C6-S7-C8 -180°	0.63
3	C1-C2-C3-C4 176°; C2-C3-C4-O5 -6°; C1-C2-C6-S7 82°; C2-C6-S7-C8 -174°	0.76
4	C1-C2-C3-C4 -66°; C2-C3-C4-O5 -3°; C1-C2-C6-S7 -73°; C2-C6-S7-C8 -175°	1.69
5	C1-C2-C3-C4 169°; C2-C3-C4-O5 -2°; C1-C2-C6-S7 -83°; C2-C6-S7-C8 -74°	1.82

## C[C@H](CC=O)C[N+](=O)[O-]

conformer	shape	energy above the lowest (kJ/mol)
1	C1-C2-C3-C4 171°; C2-C3-C4-O5 -8°; C1-C2-C6-N7 63°; C2-C6-N7-O8 -95°	0.00
2	C1-C2-C3-C4 -65°; C2-C3-C4-O5 3°; C1-C2-C6-N7 -176°; C2-C6-N7-O8 -96°	3.39
3	C1-C2-C3-C4 70°; C2-C3-C4-O5 4°; C1-C2-C6-N7 -177°; C2-C6-N7-O8 -108°	3.56
4	C1-C2-C3-C4 171°; C2-C3-C4-O5 -1°; C1-C2-C6-N7 -56°; C2-C6-N7-O8 121°	4.07
5	C1-C2-C3-C4 73°; C2-C3-C4-O5 8°; C1-C2-C6-N7 63°; C2-C6-N7-O8 -94°	4.32

## C[C@H](CC=O)Cc1ccc(C(F)(F)F)cc1

conformer	shape	energy above the lowest (kJ/mol)
1	C1-C2-C3-C4 165°; C2-C3-C4-O5 -5°; C1-C2-C6-C7 -69°; C2-C6-C7-C8 -75°; C9-C10-C11-F12 152°	0.00
2	C1-C2-C3-C4 71°; C2-C3-C4-O5 8°; C1-C2-C6-C7 -175°; C2-C6-C7-C8 -113°; C9-C10-C11-F12 -33°	1.41
3	C1-C2-C3-C4 171°; C2-C3-C4-O5 -3°; C1-C2-C6-C7 71°; C2-C6-C7-C8 -84°; C9-C10-C11-F12 -87°	2.05
4	C1-C2-C3-C4 -65°; C2-C3-C4-O5 -4°; C1-C2-C6-C7 178°; C2-C6-C7-C8 -106°; C9-C10-C11-F12 151°	2.17
5	C1-C2-C3-C4 71°; C2-C3-C4-O5 7°; C1-C2-C6-C7 -61°; C2-C6-C7-C8 -70°; C9-C10-C11-F12 152°	3.21

## C[C@H](CC=O)Cc1ccccc1

conformer	shape	energy above the lowest (kJ/mol)
1	C1-C2-C3-C4 165°; C2-C3-C4-O5 -6°; C1-C2-C6-C7 -68°; C2-C6-C7-C8 -74°	0.00
2	C1-C2-C3-C4 170°; C2-C3-C4-O5 -5°; C1-C2-C6-C7 71°; C2-C6-C7-C8 -84°	1.20
3	C1-C2-C3-C4 -65°; C2-C3-C4-O5 -2°; C1-C2-C6-C7 179°; C2-C6-C7-C8 -106°	1.58
4	C1-C2-C3-C4 66°; C2-C3-C4-O5 -120°; C1-C2-C6-C7 -173°; C2-C6-C7-C8 -107°	1.76
5	C1-C2-C3-C4 170°; C2-C3-C4-O5 120°; C1-C2-C6-C7 61°; C2-C6-C7-C8 -90°	2.55

## C[C@H](CC=O)Cc1ccco1

conformer	shape	energy above the lowest (kJ/mol)
1	C1-C2-C3-C4 71°; C2-C3-C4-O5 6°; C1-C2-C6-C7 -174°; C2-C6-C7-C8 -117°	0.00
2	C1-C2-C3-C4 171°; C2-C3-C4-O5 -5°; C1-C2-C6-C7 72°; C2-C6-C7-C8 104°	0.51
3	C1-C2-C3-C4 -66°; C2-C3-C4-O5 0°; C1-C2-C6-C7 178°; C2-C6-C7-C8 -115°	0.63
4	C1-C2-C3-C4 63°; C2-C3-C4-O5 -125°; C1-C2-C6-C7 -62°; C2-C6-C7-C8 115°	3.16
5	C1-C2-C3-C4 174°; C2-C3-C4-O5 116°; C1-C2-C6-C7 62°; C2-C6-C7-C8 91°	3.16